Electron affinities of radicals (calculated, isolated molecules, 298.15 K, ±2 kJ/mol)

radical	anion	electron affinity (kJ/mol)
[NH]C#CN1CC1	[NH-]C#CN1CC1	138.9
[NH]C1(C(N)=O)CCCC1	[NH-]C1(C(N)=O)CCCC1	147.2
NC(=O)[C]1CC1OCF	NC(=O)[C-]1CC1OCF	201.7
NC(=O)C1([O])CCC1	NC(=O)C1([O-])CCC1	247.1
[NH]C(=O)C1(N)CCCC1	[NH-]C(=O)C1(N)CCCC1	289.4
[NH]C(=O)C1CC1OCF	[NH-]C(=O)C1CC1OCF	299.5
[NH]C(=O)C1(O)CCC1	[NH-]C(=O)C1(O)CCC1	326.3
[NH]C(=O)C1(N)OC1Cl	[NH-]C(=O)C1(N)OC1Cl	329.5